Geometry (computed, gas phase, Å, at the energy minimum):

48
C16H31N
H -3.3525 0.6215 3.4034
H 1.0070 -0.4691 1.2706
C 1.0643 0.2497 0.4543
H -1.0019 3.2614 -1.7976
H -2.4296 2.8702 0.4259
C 2.1485 -1.4843 -1.1662
C -0.1684 1.2543 -1.5169
C -0.2260 0.5383 -2.8601
H -1.0409 0.9454 3.9928
H -3.8672 0.6260 1.7137
H 0.8088 -0.6951 -4.2464
C -1.7108 0.5000 1.9956
H -0.3330 1.2911 -3.6471
H -2.3653 0.4584 0.0014
H 0.2900 0.7068 2.8697
C -0.2759 0.3205 -0.2752
H -2.4689 -1.4703 1.5072
C -3.1051 0.9883 2.4059
H -2.1934 1.9635 -1.8401
H -0.7368 -1.4528 1.8282
H -1.8831 -1.3161 3.1645
H 3.8952 -2.9084 0.2706
C 0.9632 -0.3570 -3.2202
H 1.6502 -3.3999 -0.7435
H 3.1520 -1.6368 -1.6006
H 0.1855 -1.9125 -1.9431
H 2.9523 -2.0174 1.4721
H 1.8810 0.2372 -3.2409
H -1.1398 -0.0661 -2.8885
H 3.1393 -0.1571 0.1749
H 1.2916 1.2236 0.8983
C -1.6913 -1.0238 2.1306
H -0.6769 2.8924 0.6397
C -1.2762 2.3055 -1.3512
H -0.6419 2.2043 2.8304
H 2.6873 -3.7418 1.2701
C 2.9043 -2.8190 0.7362
H 2.4244 0.6321 -1.1900
H 0.7837 1.7901 -1.4572
C -0.7077 1.1247 2.9688
N 1.8405 -2.5550 -0.2204
H -0.5242 -0.6924 -0.5884
C -1.4913 0.8801 0.5175
C -1.5033 2.3657 0.1543
H -3.1560 2.0768 2.4299
C 2.2375 -0.1392 -0.4422
H 1.5071 -2.4193 -2.9574
C 1.1533 -1.5942 -2.3334
SMILES: CN[C@H]1CCC[C@H]2CC[C@H](C(C)(C)C)[C@@H]2CC1